Calculated bond dissociation enthalpies (isolated molecules, 298.15 K, ±0.02 eV):

**CCC(=O)CCC(C)=O**

bond  radicals formed             bond dissociation enthalpy (eV)
C-C   [CH3] + [CH2]C(=O)CCC(C)=O  3.680
C-C   [CH2]C + CC(=O)CC[C]=O      3.698
C-C   CC[C]=O + [CH2]CC(C)=O      3.725
C-C   [CH2]C(=O)CC + [CH2]C(C)=O  3.504
C-C   [CH2]CC(=O)CC + C[C]=O      3.718
C-C   CCC(=O)CC[C]=O + [CH3]      3.727
C-H   [CH2]CC(=O)CCC(C)=O + [H]   4.408
C-H   C[CH]C(=O)CCC(C)=O + [H]    3.972
C-H   CCC(=O)[CH]CC(C)=O + [H]    4.103
C-H   CCC(=O)C[CH]C(C)=O + [H]    4.065
C-H   [CH2]C(=O)CCC(=O)CC + [H]   4.187

**CCC(=O)CN(C)C**

bond  radicals formed           bond dissociation enthalpy (eV)
C-C   [CH3] + [CH2]C(=O)CN(C)C  3.633
C-C   [CH2]C + CN(C)C[C]=O      3.566
C-C   CC[C]=O + [CH2]N(C)C      3.236
C-N   [CH2]C(=O)CC + C[N]C      3.167
C-N   CCC(=O)C[N]C + [CH3]      3.437
C-H   [CH2]CC(=O)CN(C)C + [H]   4.417
C-H   C[CH]C(=O)CN(C)C + [H]    3.930
C-H   CCC(=O)[CH]N(C)C + [H]    3.410
C-H   [CH2]N(C)CC(=O)CC + [H]   4.036

**CCC(=O)CS**

bond  radicals formed       bond dissociation enthalpy (eV)
C-C   [CH3] + [CH2]C(=O)CS  3.666
C-C   [CH2]C + O=[C]CS      3.653
C-C   CC[C]=O + [CH2]S      3.336
C-S   [CH2]C(=O)CC + [SH]   2.970
C-H   [CH2]CC(=O)CS + [H]   4.412
C-H   C[CH]C(=O)CS + [H]    3.952
C-H   CCC(=O)[CH]S + [H]    3.548
S-H   CCC(=O)C[S] + [H]     3.805

**CCCC(=O)CC**

bond  radicals formed        bond dissociation enthalpy (eV)
C-C   [CH3] + [CH2]CC(=O)CC  3.882
C-C   [CH2]C + [CH2]C(=O)CC  3.619
C-C   [CH2]CC + CC[C]=O      3.634
C-C   CCC[C]=O + [CH2]C      3.623
C-C   [CH2]C(=O)CCC + [CH3]  3.668
C-H   [CH2]CCC(=O)CC + [H]   4.401
C-H   C[CH]CC(=O)CC + [H]    4.279
C-H   CC[CH]C(=O)CC + [H]    3.994
C-H   C[CH]C(=O)CCC + [H]    3.967
C-H   [CH2]CC(=O)CCC + [H]   4.406